Geometry (computed, gas phase, Å, at the energy minimum):

COc1cc(CO)nc(SC)c1, C8H11NO2S:

23
COc1cc(CO)nc(SC)c1
C -0.5823 -1.2030 -3.6113
O -1.3744 -0.5664 -2.6208
C -0.7834 -0.2997 -1.4398
C -1.5835 0.3111 -0.4709
C -1.0212 0.6014 0.7547
C -1.8225 1.2593 1.8567
O -1.0495 1.4841 3.0067
N 0.2553 0.3282 1.0635
C 1.0063 -0.2499 0.1333
S 2.6861 -0.6190 0.4955
C 2.8151 -0.0316 2.1878
C 0.5406 -0.5896 -1.1404
H -1.2310 -1.3325 -4.4702
H -0.2338 -2.1762 -3.2645
H 0.2716 -0.5837 -3.8866
H -2.6152 0.5423 -0.6924
H -2.2187 2.2085 1.4867
H -2.6759 0.6204 2.1011
H -0.1764 1.1236 2.7959
H 2.1291 -0.5714 2.8334
H 3.8411 -0.2313 2.4878
H 2.6150 1.0341 2.2399
H 1.2076 -1.0586 -1.8463

Rotational constants (GHz): 0.945, 0.647, 0.387

CCO[C@@H]1CCc2cnncc2C[C@@]2(C(C)C)CCCN[C@H]12, C18H29N3O:

51
CCO[C@@H]1CCc2cnncc2C[C@@]2(C(C)C)CCCN[C@H]12
C 3.1740 -2.4135 1.4072
C 2.9899 -0.9183 1.3195
O 1.6513 -0.6670 0.9332
C 1.3560 0.7097 0.7683
C 1.0001 1.3411 2.1167
C -0.1212 0.6376 2.8893
C -1.5152 0.8884 2.3842
C -2.3195 1.8350 3.0285
N -3.5690 2.1370 2.6966
N -4.1385 1.4792 1.6857
C -3.4265 0.5648 1.0371
C -2.0957 0.2260 1.3110
C -1.3745 -0.7967 0.4839
C -0.6016 -0.2554 -0.7545
C 0.1430 -1.4997 -1.3537
C -0.7770 -2.3749 -2.2094
C 1.4397 -1.2670 -2.1300
C -1.6287 0.3496 -1.7327
C -0.9941 1.0830 -2.9070
C -0.0675 2.1645 -2.3840
N 0.9127 1.5688 -1.4829
C 0.2809 0.9425 -0.3158
H 4.1962 -2.6521 1.6968
H 2.9677 -2.8758 0.4435
H 2.4966 -2.8369 2.1469
H 3.6680 -0.4860 0.5746
H 3.2090 -0.4466 2.2835
H 2.2664 1.2063 0.4077
H 0.7504 2.3936 1.9599
H 1.8940 1.3240 2.7437
H -0.0806 0.9760 3.9255
H 0.0860 -0.4334 2.8971
H -1.9316 2.3878 3.8762
H -3.9592 0.0622 0.2389
H -2.1024 -1.5274 0.1257
H -0.6629 -1.3292 1.1137
H 0.4284 -2.0986 -0.4891
H -1.0042 -1.9058 -3.1676
H -0.2746 -3.3192 -2.4212
H -1.7203 -2.6104 -1.7167
H 1.2811 -0.7333 -3.0646
H 1.8678 -2.2428 -2.3712
H 2.1681 -0.7052 -1.5547
H -2.3149 -0.4220 -2.0813
H -2.2345 1.0755 -1.1821
H -0.4332 0.3944 -3.5385
H -1.7721 1.5350 -3.5242
H 0.4658 2.6517 -3.2002
H -0.6761 2.9286 -1.8734
H 1.5383 2.2947 -1.1574
H -0.4354 1.6601 0.1174

Rotational constants (GHz): 0.375, 0.262, 0.203

CCO[C@@H]1CCc2cnncc2C[C@]2(C(C)C)CCCN[C@H]12, C18H29N3O:

51
CCO[C@@H]1CCc2cnncc2C[C@]2(C(C)C)CCCN[C@H]12
C 0.1150 4.3640 0.4944
C 0.5055 3.4407 -0.6345
O 0.2926 2.1103 -0.2000
C 0.7892 1.1249 -1.0919
C -0.0515 1.0550 -2.3711
C -1.5613 0.9488 -2.1617
C -2.0713 -0.4266 -1.8445
C -2.7022 -1.1665 -2.8531
N -3.2728 -2.3524 -2.6947
N -3.2946 -2.8872 -1.4718
C -2.6925 -2.2420 -0.4816
C -2.0128 -1.0203 -0.5922
C -1.3528 -0.3832 0.6001
C 0.1580 -0.6398 0.8378
C 0.4825 -2.1273 1.2050
C -0.4287 -2.7069 2.2886
C 0.5732 -3.1050 0.0311
C 0.5510 0.2433 2.0469
C 2.0550 0.2885 2.3148
C 2.8308 0.5714 1.0395
N 2.4306 -0.3938 0.0184
C 1.0277 -0.2408 -0.3848
H -0.9343 4.2272 0.7497
H 0.7151 4.1570 1.3787
H 0.2676 5.4022 0.2038
H 1.5619 3.5716 -0.8995
H -0.0899 3.6572 -1.5273
H 1.7914 1.4451 -1.4136
H 0.1433 1.9609 -2.9482
H 0.3078 0.2236 -2.9816
H -1.8535 1.6420 -1.3706
H -2.0592 1.2810 -3.0735
H -2.7609 -0.7672 -3.8590
H -2.7687 -2.7360 0.4769
H -1.8817 -0.7043 1.4995
H -1.4823 0.6971 0.5309
H 1.4851 -2.1000 1.6279
H -0.5426 -2.0444 3.1453
H -1.4229 -2.9424 1.9152
H 0.0010 -3.6395 2.6542
H 0.7116 -4.1152 0.4187
H 1.4306 -2.8846 -0.6016
H -0.3222 -3.1172 -0.5880
H 0.0321 -0.1155 2.9369
H 0.1977 1.2548 1.8613
H 2.4015 -0.6567 2.7340
H 2.2681 1.0618 3.0547
H 2.6544 1.6114 0.7280
H 3.9007 0.4572 1.2125
H 3.0225 -0.2971 -0.7963
H 0.8549 -0.9850 -1.1637

Rotational constants (GHz): 0.394, 0.266, 0.193

C=C(CO/C=C\Br)CC(C)=O, C8H11BrO2:

22
C=C(CO/C=C\Br)CC(C)=O
C -0.8498 -2.2226 -1.1695
C -0.1855 -1.2130 -0.6080
C 0.7815 -1.4501 0.5173
O 0.6491 -0.4459 1.5296
C -0.5029 -0.5177 2.2259
C -1.0598 0.5366 2.8177
Br -0.3380 2.2633 2.6747
C -0.3557 0.2135 -1.0372
C 0.9428 0.9029 -1.4204
C 0.9018 2.4060 -1.4406
O 1.9424 0.2765 -1.6928
H -1.5129 -2.0634 -2.0085
H -0.7351 -3.2368 -0.8113
H 0.6359 -2.4420 0.9517
H 1.8040 -1.3544 0.1637
H -0.9665 -1.4952 2.3131
H -1.9445 0.4525 3.4234
H -1.0248 0.2731 -1.8991
H -0.8233 0.7968 -0.2393
H 0.7838 2.7638 -0.4165
H 0.0388 2.7565 -2.0072
H 1.8188 2.7998 -1.8669

Rotational constants (GHz): 1.111, 0.487, 0.381